**Computed conformers (gas phase, atoms numbered as in the SMILES, hydrogens last, machine-learned potential, ±0.4 kJ/mol)**

**O=C(O)c1cnc2c(n1)CCCCC2**

conformer	shape	ΔE (kJ/mol)
1	O1-C2-O3-H15 0°; O1-C2-C4-C5 1°	0.0
2	O1-C2-O3-H15 180°; O1-C2-C4-C5 1°; hydrogen bond O3-H···N9 2.01 Å	0.7
3	O1-C2-O3-H15 -180°; O1-C2-C4-C5 0°; hydrogen bond O3-H···N9 2.01 Å	1.4
4	O1-C2-O3-H15 0°; O1-C2-C4-C5 179°	3.6

**COCOC(=O)[C@H](O)C(=O)OC**

conformer	shape	ΔE (kJ/mol)
1	C1-O2-C3-O4 -74°; O2-C3-O4-C5 103°; C3-O4-C5-O6 6°; O4-C5-C7-O8 -173°; C5-C7-O8-H19 -16°; hydrogen bond O8-H···O6 2.09 Å	0.0
2	C1-O2-C3-O4 -70°; O2-C3-O4-C5 179°; C3-O4-C5-O6 2°; O4-C5-C7-O8 59°; C5-C7-O8-H19 -116°; hydrogen bond O8-H···O10 2.05 Å	3.9

**C=C[C@H](O/C=C/Cl)[N+](=O)[O-]**

conformer	shape	ΔE (kJ/mol)
1	C1-C2-C3-O4 -134°; C2-C3-O4-C5 171°; C3-O4-C5-C6 5°; C2-C3-N8-O9 -97°	0.0
2	C1-C2-C3-O4 -1°; C2-C3-O4-C5 170°; C3-O4-C5-C6 5°; C2-C3-N8-O9 95°	0.6
3	C1-C2-C3-O4 -3°; C2-C3-O4-C5 165°; C3-O4-C5-C6 144°; C2-C3-N8-O9 -74°	3.1
4	C1-C2-C3-O4 -136°; C2-C3-O4-C5 171°; C3-O4-C5-C6 143°; C2-C3-N8-O9 -91°	4.6
5	C1-C2-C3-O4 127°; C2-C3-O4-C5 168°; C3-O4-C5-C6 5°; C2-C3-N8-O9 -91°	4.8

**CN(C)c1c(/N=N/c2ncno2)cc(N)cc1Nc1ccccc1**

conformer	shape	ΔE (kJ/mol)
1	C1-N2-C4-C5 75°; C4-C5-N6-N7 -179°; N6-N7-C8-N9 -177°; C13-C14-N15-H33 25°; C16-C17-N18-C19 -16°	0.0
2	C1-N2-C4-C5 -58°; C4-C5-N6-N7 -178°; N6-N7-C8-N9 179°; C13-C14-N15-H33 -23°; C16-C17-N18-C19 -17°	0.5
3	C1-N2-C4-C5 -75°; C4-C5-N6-N7 -179°; N6-N7-C8-N9 4°; C13-C14-N15-H33 -156°; C16-C17-N18-C19 17°	0.7
4	C1-N2-C4-C5 -73°; C4-C5-N6-N7 178°; N6-N7-C8-N9 -1°; C13-C14-N15-H33 155°; C16-C17-N18-C19 15°	1.1